## Reaction enthalpies from bond strengths (computed, isolated molecules, 298.15 K, bond dissociation enthalpies in kcal/mol, ±0.5 kcal/mol)

CC(=O)Nc1coc(C)n1 + ClCl → CC(=O)Nc1coc(Cl)n1 + CCl; broken C-C in CC(=O)Nc1coc(C)n1 114.1, Cl-Cl in ClCl 57.8; formed C-Cl in CC(=O)Nc1coc(Cl)n1 99.8, C-Cl in CCl 83.6; ΔH 171.9 - 183.4 = -11.5 kcal/mol

CC(C)(C)C(CC(F)F)=NO + [H][H] → CC(F)F + CC(C)(C)C=NO; broken C-C in CC(C)(C)C(CC(F)F)=NO 96.8, H-H in [H][H] 104.1; formed C-H in CC(F)F 104.9, C-H in CC(C)(C)C=NO 103.9; ΔH 200.9 - 208.8 = -7.9 kcal/mol

NCC=C(O)CCC(=O)O + ClCl → O=C(O)CCl + NCC=C(O)CCl; broken C-C in NCC=C(O)CCC(=O)O 74.1, Cl-Cl in ClCl 57.8; formed C-Cl in O=C(O)CCl 75.9, C-Cl in NCC=C(O)CCl 70.5; ΔH 131.9 - 146.4 = -14.5 kcal/mol

CC(C)(C)CCc1cccc(C=O)c1 + O → O=Cc1cccc(CCO)c1 + CC(C)C; broken C-C in CC(C)(C)CCc1cccc(C=O)c1 86.8, O-H in O 118.6; formed C-O in O=Cc1cccc(CCO)c1 95.5, C-H in CC(C)C 96.8; ΔH 205.4 - 192.3 = 13.1 kcal/mol